Calculated isomers (isolated molecules, 298.15 K)

**C13H12N2O5S3 (±0.3 kcal/mol)**

isomer	enthalpy above the lowest of these (kcal/mol)
CS(=O)(=O)[C@H]1SC[C@@H](C#N)C[C@@]1(C#Cc1nscc1O)C(=O)O	3.1
CS(=O)(=O)[C@H]1SC[C@H](C#N)C[C@]1(C#Cc1nscc1O)C(=O)O	1.0
CS(=O)(=O)[C@H]1SC[C@H](C#N)C[C@@]1(C#Cc1nscc1O)C(=O)O	1.0
CS(=O)(=O)[C@H]1SC[C@@H](C#N)C[C@]1(C#Cc1nscc1O)C(=O)O	0.0

**C10H17FN4OS (±0.7 kcal/mol)**

isomer	enthalpy above the lowest of these (kcal/mol)
ON[C@H]1CCCC[C@@H](Cn2cnc(F)n2)SC1	29.9
CN(c1nncs1)[C@]1(F)NCCC[C@@H]1CCO	0.0

**C8H16O2 (±0.2 kcal/mol)**

isomer	enthalpy above the lowest of these (kcal/mol)
CO[C@H]1CC[C@H](CCO)C1	1.2
CO[C@H]1CC[C@@H](CCO)C1	0.0